Reaction thermochemistry (calculated, isolated molecules, 298.15 K, ±0.03 eV):

reaction,type,heat of reaction (eV)
O=NCC[N+](=O)[O-] + C -> CCN=O + C[N+](=O)[O-],exchange of groups with methane,0.046
NCCC1CO1 + O -> NCCC(O)CO,opening of the epoxide with water,-1.120
C=CCCC(=S)C#N + ClCl -> C=CCC(Cl)C(=S)C#N + Cl,chlorination of a saturated carbon,-1.182
CC(C)(C)CC(=O)CF + C -> CC(C)(C)CC=O + CCF,exchange of groups with methane,0.256
CC(C)CNC[N+](=O)[O-] + 3 [H][H] -> CC(C)CNCN + 2 O,reduction of the nitro group with hydrogen,-4.374
COc1ccc(N)cn1 + ClCl -> COc1ncc(N)cc1Cl + Cl,chlorination of the aromatic ring,-1.185
CP(C)C(=O)CC1CC1 + O -> CP(C)C(O)(O)CC1CC1,hydration of the carbonyl group,-0.184
OOCCC1CO1 + C -> CC1CO1 + CCOO,exchange of groups with methane,0.193
C=Cc1cc(S)n[nH]1 + [H][H] -> CCc1cc(S)n[nH]1,hydrogenation of the C=C bond,-1.224
CC(=N)OCC1CCC1 + ClCl -> CC(=N)OCC1CC(Cl)C1 + Cl,chlorination of a saturated carbon,-1.408
CC(C)PCC(C)(C)C + ClCl -> CC(C)PCC(C)(C)CCl + Cl,chlorination of a saturated carbon,-1.272
O=C(CBr)OCO + Cl -> O=C(CCl)OCO + Br,exchange of bromine for chlorine,0.106